Computed conformers (isolated molecules, atoms numbered as in the SMILES, hydrogens last, machine-learned potential, ±0.4 kJ/mol):

**CN(C)[C@@H]1NCC[C@H]1NC(=O)CO[C@H]1CC[C@H](NO)CC1**

| conformer | shape | energy above the lowest (kJ/mol) |
| --- | --- | --- |
| 1 | C1-N2-C4-N5 65°; C7-C8-N9-C10 -129°; C8-N9-C10-O11 0°; N9-C10-C12-O13 1°; C10-C12-O13-C14 -170°; O13 on C14 equatorial; N18 on C17 equatorial | 0.0 |
| 2 | C1-N2-C4-N5 -71°; C7-C8-N9-C10 -107°; C8-N9-C10-O11 13°; N9-C10-C12-O13 24°; C10-C12-O13-C14 74°; O13 on C14 equatorial; N18 on C17 equatorial | 1.8 |
| 3 | C1-N2-C4-N5 -46°; C7-C8-N9-C10 -161°; C8-N9-C10-O11 2°; N9-C10-C12-O13 -9°; C10-C12-O13-C14 -85° | 18.0 |
| 4 | C1-N2-C4-N5 -47°; C7-C8-N9-C10 -170°; C8-N9-C10-O11 0°; N9-C10-C12-O13 152°; C10-C12-O13-C14 -86°; O13 on C14 equatorial; N18 on C17 equatorial | 19.6 |
| 5 | C1-N2-C4-N5 46°; C7-C8-N9-C10 56°; C8-N9-C10-O11 -4°; N9-C10-C12-O13 127°; C10-C12-O13-C14 180°; O13 on C14 equatorial; N18 on C17 equatorial | 24.2 |

**CN(C)[C@@H]1NCC[C@H]1S**

| conformer | shape | energy above the lowest (kJ/mol) |
| --- | --- | --- |
| 1 | C1-N2-C4-N5 -73°; C7-C8-S9-H23 171° | 0.0 |
| 2 | C1-N2-C4-N5 -75°; C7-C8-S9-H23 165° | 4.5 |
| 3 | C1-N2-C4-N5 -59°; C7-C8-S9-H23 -65° | 4.9 |
| 4 | C1-N2-C4-N5 48°; C7-C8-S9-H23 52° | 5.4 |
| 5 | C1-N2-C4-N5 61°; C7-C8-S9-H23 60° | 6.9 |

**CN(C)[C@@H]1NCC[C@@]2(N(C)C)[C@H](CO1)[C@@H](F)CCCN2C(F)F**

| conformer | shape | energy above the lowest (kJ/mol) |
| --- | --- | --- |
| 1 | C1-N2-C4-N5 -62°; C7-C8-N9-C10 -37°; C19-N20-C21-F22 -50° | 0.0 |
| 2 | C1-N2-C4-N5 -65°; C7-C8-N9-C10 172°; C19-N20-C21-F22 -59° | 1.9 |
| 3 | C1-N2-C4-N5 -175°; C7-C8-N9-C10 -35°; C19-N20-C21-F22 -50° | 5.9 |
| 4 | C1-N2-C4-N5 -169°; C7-C8-N9-C10 -174°; C19-N20-C21-F22 -58° | 6.0 |
| 5 | C1-N2-C4-N5 -169°; C7-C8-N9-C10 -48°; C19-N20-C21-F22 102° | 21.3 |

**CN(C)[C@@H]1NCC[C@@]2(N(C)C)[C@H](CO1)[C@H](F)CCCN2C(F)F**

| conformer | shape | energy above the lowest (kJ/mol) |
| --- | --- | --- |
| 1 | C1-N2-C4-N5 -168°; C7-C8-N9-C10 161°; C19-N20-C21-F22 53° | 0.0 |
| 2 | C1-N2-C4-N5 -167°; C7-C8-N9-C10 176°; C19-N20-C21-F22 -61° | 4.0 |
| 3 | C1-N2-C4-N5 -168°; C7-C8-N9-C10 -166°; C19-N20-C21-F22 57° | 5.1 |
| 4 | C1-N2-C4-N5 -62°; C7-C8-N9-C10 -165°; C19-N20-C21-F22 57° | 9.2 |
| 5 | C1-N2-C4-N5 166°; C7-C8-N9-C10 71°; C19-N20-C21-F22 28° | 16.6 |

**CN(C)[C@@H]1NCC[C@@H]2SC[C@H]21**

| conformer | shape | energy above the lowest (kJ/mol) |
| --- | --- | --- |
| 1 | C1-N2-C4-N5 -165°; N2 on C4 equatorial; S9 on C8 equatorial; C10 on C11 equatorial | 0.0 |
| 2 | C1-N2-C4-N5 -65°; N2 on C4 equatorial; S9 on C8 equatorial; C10 on C11 equatorial | 0.7 |
| 3 | C1-N2-C4-N5 176° | 11.5 |
| 4 | C1-N2-C4-N5 -69° | 13.7 |
| 5 | C1-N2-C4-N5 57° | 23.4 |

**CN(C)[C@@H]1NCC[C@H]2SC[C@@H]12**

| conformer | shape | energy above the lowest (kJ/mol) |
| --- | --- | --- |
| 1 | C1-N2-C4-N5 -79° | 0.0 |
| 2 | C1-N2-C4-N5 176° | 3.1 |
| 3 | C1-N2-C4-N5 -63° | 11.8 |
| 4 | C1-N2-C4-N5 64° | 15.4 |
| 5 | C1-N2-C4-N5 61° | 19.6 |